Bond dissociation enthalpy by substituent (calculated, isolated molecules, 298.15 K, ±0.5 kcal/mol)

substituent: molecule; product; bond dissociation enthalpy (kcal/mol)
H: C=CCOC(=O)CSC; C=CC[O] + CSC[C]=O; 100.1
carbamoyl: C=CC(OC(=O)CSC)C(N)=O; C=CC([O])C(N)=O + CSC[C]=O; 99.4
4-methylphenyl: C=CC(OC(=O)CSC)c1ccc(C)cc1; C=CC([O])c1ccc(C)cc1 + CSC[C]=O; 101.1
ethyl: C=CC(CC)OC(=O)CSC; C=CC([O])CC + CSC[C]=O; 100.5
allyl: C=CCC(C=C)OC(=O)CSC; C=CCC([O])C=C + CSC[C]=O; 100.4
methylthio: C=CC(OC(=O)CSC)SC; C=CC([O])SC + CSC[C]=O; 95.8